Calculated bond dissociation enthalpies of CN(C)c1ccc(-c2ccccc2)cc1 (gas phase, 298.15 K, ±3 kJ/mol)

bond: radicals formed | bond dissociation enthalpy (kJ/mol)
- C-N: methyl radical ([CH3]) + C[N]c1ccc(-c2ccccc2)cc1 | 288.0
- C-H: [CH2]N(C)c1ccc(-c2ccccc2)cc1 + hydrogen atom ([H]) | 376.8
- C-N: C[N]C + [c]1ccc(-c2ccccc2)cc1 | 396.7
- C-H: CN(C)c1[c]cc(-c2ccccc2)cc1 + hydrogen atom ([H]) | 465.0
- C-H: CN(C)c1c[c]c(-c2ccccc2)cc1 + hydrogen atom ([H]) | 468.7
- C-H: CN(C)c1ccc(-c2[c]cccc2)cc1 + hydrogen atom ([H]) | 469.6
- C-H: CN(C)c1ccc(-c2c[c]ccc2)cc1 + hydrogen atom ([H]) | 470.2
- C-H: CN(C)c1ccc(-c2cc[c]cc2)cc1 + hydrogen atom ([H]) | 472.3
- C-C: CN(C)c1cc[c]cc1 + phenyl radical ([c]1ccccc1) | 498.8